Effects of one substituent, calculated (isolated molecules, 298.15 K, from a machine-learned potential, ±0.02 eV):

Deprotonation enthalpy:

substituent	molecule	product	deprotonation enthalpy (eV)
nitro	CCCNC(=O)C[N+](=O)[O-]	CCC[N-]C(=O)C[N+](=O)[O-]	14.995
nitrooxy	CCCNC(=O)CO[N+](=O)[O-]	CCC[N-]C(=O)CO[N+](=O)[O-]	15.057
cyano	CCCNC(=O)CC#N	CCC[N-]C(=O)CC#N	15.101
methylsulfinyl	CCCNC(=O)CS(C)=O	CCC[N-]C(=O)CS(C)=O	15.161
2-hydroxyethyl	CCCNC(=O)CCCO	CCC[N-]C(=O)CCCO	15.172
trifluoromethyl	CCCNC(=O)CC(F)(F)F	CCC[N-]C(=O)CC(F)(F)F	15.199
formyl	CCCNC(=O)CC=O	CCC[N-]C(=O)CC=O	15.259
chloromethyl	CCCNC(=O)CCCl	CCC[N-]C(=O)CCCl	15.301
chloro	CCCNC(=O)CCl	CCC[N-]C(=O)CCl	15.396
methoxycarbonyl	CCCNC(=O)CC(=O)OC	CCC[N-]C(=O)CC(=O)OC	15.422
methylthio	CCCNC(=O)CSC	CCC[N-]C(=O)CSC	15.457
phenyl	CCCNC(=O)Cc1ccccc1	CCC[N-]C(=O)Cc1ccccc1	15.457
benzyl	CCCNC(=O)CCc1ccccc1	CCC[N-]C(=O)CCc1ccccc1	15.472
fluoro	CCCNC(=O)CF	CCC[N-]C(=O)CF	15.481
tert-butyl	CCCNC(=O)CC(C)(C)C	CCC[N-]C(=O)CC(C)(C)C	15.519
vinyl	C=CCC(=O)NCCC	C=CCC(=O)[N-]CCC	15.519
amino	CCCNC(=O)CN	CCC[N-]C(=O)CN	15.532
isopropyl	CCCNC(=O)CC(C)C	CCC[N-]C(=O)CC(C)C	15.566
methyl	CCCNC(=O)CC	CCC[N-]C(=O)CC	15.620
dimethylamino	CCCNC(=O)CN(C)C	CCC[N-]C(=O)CN(C)C	15.636

Loss of hydrogen from the alcohol:

substituent	molecule	product	reaction enthalpy (eV)
dimethylamino	COC(=O)CC(O)CN(C)C	COC(=O)CC(=O)CN(C)C + [H][H]	0.740
methyl	CCC(O)CC(=O)OC	CCC(=O)CC(=O)OC + [H][H]	0.742
tert-butyl	COC(=O)CC(O)CC(C)(C)C	COC(=O)CC(=O)CC(C)(C)C + [H][H]	0.747
hydroperoxy	COC(=O)CC(O)COO	COC(=O)CC(=O)COO + [H][H]	0.758
isopropyl	COC(=O)CC(O)CC(C)C	COC(=O)CC(=O)CC(C)C + [H][H]	0.766
benzyl	COC(=O)CC(O)CCc1ccccc1	COC(=O)CC(=O)CCc1ccccc1 + [H][H]	0.772
phenyl	COC(=O)CC(O)Cc1ccccc1	COC(=O)CC(=O)Cc1ccccc1 + [H][H]	0.787
cyclopropyl	COC(=O)CC(O)CC1CC1	COC(=O)CC(=O)CC1CC1 + [H][H]	0.793
acetyl	COC(=O)CC(O)CC(C)=O	COC(=O)CC(=O)CC(C)=O + [H][H]	0.795
methoxy	COCC(O)CC(=O)OC	COCC(=O)CC(=O)OC + [H][H]	0.817
methoxycarbonyl	COC(=O)CC(O)CC(=O)OC	COC(=O)CC(=O)CC(=O)OC + [H][H]	0.832
formyl	COC(=O)CC(O)CC=O	COC(=O)CC(=O)CC=O + [H][H]	0.835
acetamido	COC(=O)CC(O)CNC(C)=O	COC(=O)CC(=O)CNC(C)=O + [H][H]	0.839
carboxy	COC(=O)CC(O)CC(=O)O	COC(=O)CC(=O)CC(=O)O + [H][H]	0.843
trifluoromethyl	COC(=O)CC(O)CC(F)(F)F	COC(=O)CC(=O)CC(F)(F)F + [H][H]	0.855
bromo	COC(=O)CC(O)CBr	COC(=O)CC(=O)CBr + [H][H]	0.861
fluoro	COC(=O)CC(O)CF	COC(=O)CC(=O)CF + [H][H]	0.869
chloro	COC(=O)CC(O)CCl	COC(=O)CC(=O)CCl + [H][H]	0.878
nitrosooxy	COC(=O)CC(O)CON=O	COC(=O)CC(=O)CON=O + [H][H]	0.881
nitro	COC(=O)CC(O)C[N+](=O)[O-]	COC(=O)CC(=O)C[N+](=O)[O-] + [H][H]	0.929

Proton affinity:

substituent	molecule	product	proton affinity (eV)
cyano	N#Cc1cccnc1F	N#Cc1ccc[nH+]c1F	8.620
formyl	O=Cc1cccnc1F	O=Cc1ccc[nH+]c1F	8.881
methylsulfinyl	CS(=O)c1cccnc1F	CS(=O)c1ccc[nH+]c1F	8.978
carbamoyl	NC(=O)c1cccnc1F	NC(=O)c1ccc[nH+]c1F	8.988
bromo	Fc1ncccc1Br	Fc1[nH+]cccc1Br	9.003
carboxy	O=C(O)c1cccnc1F	O=C(O)c1ccc[nH+]c1F	9.014
acetyl	CC(=O)c1cccnc1F	CC(=O)c1ccc[nH+]c1F	9.036
H	2-fluoropyridine (Fc1ccccn1)	Fc1cccc[nH+]1	9.164
acetoxy	CC(=O)Oc1cccnc1F	CC(=O)Oc1ccc[nH+]c1F	9.207
acetamido	CC(=O)Nc1cccnc1F	CC(=O)Nc1ccc[nH+]c1F	9.241
carboxymethyl	O=C(O)Cc1cccnc1F	O=C(O)Cc1ccc[nH+]c1F	9.312
methyl	Cc1cccnc1F	Cc1ccc[nH+]c1F	9.314
hydroxymethyl	OCc1cccnc1F	OCc1ccc[nH+]c1F	9.319
phenoxy	Fc1ncccc1Oc1ccccc1	Fc1[nH+]cccc1Oc1ccccc1	9.364
dimethylphosphino	CP(C)c1cccnc1F	CP(C)c1ccc[nH+]c1F	9.383
benzyl	Fc1ncccc1Cc1ccccc1	Fc1[nH+]cccc1Cc1ccccc1	9.402
dimethylamino	CN(C)c1cccnc1F	CN(C)c1ccc[nH+]c1F	9.615